# Torsional profiles, computed (gas phase, the rest relaxed at each angle, atoms numbered as in the SMILES, hydrogens last, ±0.004 eV)

## ClCBCBr

C2-B3-C4-Br5 angle (degrees): energy (eV)
- 0: 0.078
- 60: 0.108
- 120: 0.086
- 180: 0.180
- 240: 0.086
- 300: 0.108

## N#CC(=O)C(=O)Br

C2-C3-C5-O6 angle (degrees): energy (eV)
- 0: 0.000
- 60: 0.082
- 120: 0.080
- 180: 0.073
- 240: 0.080
- 300: 0.082

## CO[SiH2]SC

O2-Si3-S4-C5 angle (degrees): energy (eV)
- 0: 0.126
- 60: 0.000
- 120: 0.084
- 180: 0.077
- 240: 0.084
- 300: 0.000

## BCc1ccc(C#N)cc1

B1-C2-C3-C4 angle (degrees): energy (eV)
- 0: 0.077
- 60: 0.017
- 120: 0.017
- 180: 0.077
- 240: 0.017
- 300: 0.017